**Enthalpies of isomers (computed, gas phase, 298.15 K)**

C16H16O2 (±1.2 kJ/mol)

isomer: enthalpy above the lowest of these (kJ/mol)
C=C(CO/C=C\c1ccc(C)cc1)c1ccco1: 0
C=C(CO/C=C/c1ccc(C)cc1)c1ccco1: 3

C13H21N3O (±1.1 kJ/mol)

C[C@@H]1CC[C@@H](/C(C#N)=N/O)[C@@H]2CCCC[C@@H]2N1: 0
C[C@@H]1CC[C@@H](/C(C#N)=N\O)[C@H]2CCCC[C@@H]2N1: 12
C[C@@H]1CC[C@H](/C(C#N)=N/O)[C@@H]2CCCC[C@@H]2N1: 13
C[C@@H]1CC[C@@H](/C(C#N)=N\O)[C@H]2CCCC[C@H]2N1: 14

C15H24F2N2O2 (±1.3 kJ/mol)

CC(=O)N[C@@]1(C(F)F)CC[C@@]23OCC[C@@H]2CCC[C@@H]3NC1: 0
CC(=O)N[C@@]1(C(F)F)CC[C@]23OCC[C@@H]2CCC[C@@H]3NC1: 10
CC(=O)N[C@@]1(C(F)F)CC[C@@]23OCC[C@H]2CCC[C@H]3NC1: 13
CC(=O)N[C@@]1(C(F)F)CC[C@]23OCC[C@@H]2CCC[C@H]3NC1: 55

C15H20BrNO (±1.2 kJ/mol)

Cc1ccc(C(=O)C[C@@H]2NCCCC[C@H]2Br)cc1: 0
Cc1ccc(C(=O)C[C@@H]2NCCCC[C@@H]2Br)cc1: 3

C6H12N2O3 (±0.9 kJ/mol)

CN(C)[C@@H](N[C@@H]1CO1)C(=O)O: 0
CN(C)[C@@H](N[C@H]1CO1)C(=O)O: 6

C10H12O3 (±2 kJ/mol)

C=C/C=C(\CC(=O)O)C(=O)C1CC1: 0
C=C/C=C(\CC(C)=O)C(=O)C(C)=O: 4
C=C/C=C(\OC(C)=O)C(=O)C(=C)C: 14
C=C/C=C(/C(=O)OC(C)=O)C1CC1: 24
C=C/C=C(\OC(C)=O)C(=O)CC=C: 30
C=C/C=C(\OC(C)=O)C(=O)C1CC1: 42
C=C/C=C(/C(=O)OC)C(=O)C1CC1: 61
C=C/C=C(/C(=O)CC(C)=O)[C@@H]1CO1: 119